**Isomers (calculated, isolated molecules, 298.15 K)**

C15H29N3O2S2 (±0.3 kcal/mol):

| isomer | enthalpy above the lowest of these (kcal/mol) |
| --- | --- |
| C[C@@H](CCN)[C@@H]1N[C@H]2CO[C@@H](C(N)=O)[C@H](C(C)(C)CS)[C@H]2S1 | 0.0 |
| C[C@@H](CCN)[C@@H]1N[C@@H]2CO[C@H](C(N)=O)[C@H](C(C)(C)CS)[C@H]2S1 | 1.8 |
| C[C@@H](CCN)[C@@H]1N[C@H]2CO[C@H](C(N)=O)[C@@H](C(C)(C)CS)[C@@H]2S1 | 3.4 |
| C[C@@H](CCN)[C@H]1N[C@H]2CO[C@@H](C(N)=O)[C@@H](C(C)(C)CS)[C@H]2S1 | 4.8 |

C6H9N3O (±0.5 kcal/mol):

| isomer | enthalpy above the lowest of these (kcal/mol) |
| --- | --- |
| c1nc2c([nH]1)NCOCC2 | 0.0 |
| CCOc1cc(N)cnn1 | 8.2 |
| Cc1ncc(CCO)nn1 | 11.0 |
| C1Cc2nn[nH]c2CCO1 | 14.0 |
| CC(C)/C=C/c1nnno1 | 39.3 |

C6H10BNO2 (±0.2 kcal/mol):

| isomer | enthalpy above the lowest of these (kcal/mol) |
| --- | --- |
| C=CC/C=C/C=N/B(O)O | 0.0 |
| C=CC/C=C/C=N\B(O)O | 0.9 |
| C=CC/C=C\C=N\B(O)O | 2.2 |
| C=CC/C=C\C=N/B(O)O | 3.2 |

C7H8BrNO (±0.2 kcal/mol):

| isomer | enthalpy above the lowest of these (kcal/mol) |
| --- | --- |
| C=CO[C@@H](Br)/C=C/CC#N | 0.0 |
| C=CO[C@@H](Br)/C=C\CC#N | 1.8 |